# Bonds broken and formed (calculated, gas phase, 298.15 K, bond dissociation enthalpies in kcal/mol, from a machine-learned potential, ±0.5 kcal/mol)

NCCNC(=O)CBr + hydrogen peroxide (OO) -> hydroxylamine (NO) + O=C(CBr)NCCO
Broken: N-C in NCCNC(=O)CBr 87.9, O-O in hydrogen peroxide (OO) 50.1
Formed: N-O in hydroxylamine (NO) 63.6, C-O in O=C(CBr)NCCO 96.4
ΔH = 138.0 - 160.0 = -22.0 kcal/mol